One bond to hydrogen stretched or pressed: calculated positions (Å) and forces (eV/Å, ±0.009); atoms in the order of the SMILES, hydrogens last

molecule,bond,relaxed length (Å),length (Å),"force on H, away from its neighbour (eV/Å)",energy above the relaxed shape (eV)
C/C=C/c1cccc([Si](C)(C)C)c1,C12–H28,1.10,1.42,-4.45,0.98
CP(C)[C@H]1C[C@@H]1Oc1ccccc1,C5–H22,1.07,1.41,-4.69,1.03
C=C(C)[C@H]1N[C@@H]1NC(C)=O,C4–H16,1.08,1.19,-2.70,0.16
C=C[C@H]1CC[C@@H]1CC#N,C4–H15,1.08,1.20,-2.67,0.16

**C/C=C/c1cccc([Si](C)(C)C)c1**

C1: at (-4.26, 2.36, 1.13); force (-0.02, 0.01, 0.01)
C2: at (-3.05, 1.58, 0.72); force (0.02, 0.00, -0.01)
C3: at (-2.66, 1.41, -0.55); force (0.02, -0.02, -0.01)
C4: at (-1.49, 0.66, -1.01); force (-0.03, 0.02, 0.00)
C5: at (-1.39, 0.32, -2.36); force (-0.04, 0.03, 0.00)
C6: at (-0.30, -0.40, -2.84); force (0.01, -0.01, -0.01)
C7: at (0.71, -0.79, -1.97); force (0.02, 0.00, 0.01)
C8: at (0.65, -0.45, -0.60); force (0.03, -0.02, 0.00)
Si9: at (2.05, -0.96, 0.54); force (0.01, 0.02, -0.34)
C10: at (1.72, -0.30, 2.26); force (-0.01, -0.07, 0.07)
C11: at (3.65, -0.26, -0.11); force (0.01, -0.01, 0.03)
C12: at (2.16, -2.82, 0.58); force (0.41, -1.28, -3.38)
C13: at (-0.45, 0.27, -0.15); force (-0.01, 0.01, 0.02)
H14: at (-4.78, 2.76, 0.26); force (0.01, 0.00, 0.01)
H15: at (-3.98, 3.20, 1.77); force (-0.01, -0.01, -0.01)
H16: at (-4.95, 1.74, 1.69); force (0.00, 0.01, 0.00)
H17: at (-2.47, 1.14, 1.52); force (0.00, 0.00, 0.01)
H18: at (-3.28, 1.84, -1.33); force (-0.01, 0.00, 0.00)
H19: at (-2.18, 0.62, -3.04); force (0.01, -0.01, 0.02)
H20: at (-0.24, -0.66, -3.89); force (0.00, -0.01, 0.00)
H21: at (1.55, -1.34, -2.35); force (-0.01, 0.00, 0.01)
H22: at (1.62, 0.79, 2.26); force (0.01, -0.01, -0.02)
H23: at (0.80, -0.72, 2.67); force (0.01, 0.01, 0.00)
H24: at (2.54, -0.57, 2.93); force (-0.01, 0.01, 0.00)
H25: at (3.62, 0.83, -0.15); force (0.00, 0.00, 0.01)
H26: at (4.49, -0.55, 0.52); force (0.00, 0.00, -0.01)
H27: at (3.86, -0.62, -1.12); force (-0.01, -0.01, 0.01)
H28: at (2.32, -3.35, -0.73); force (-0.50, 1.62, 4.12)
H29: at (1.25, -3.26, 1.00); force (0.01, -0.15, -0.27)
H30: at (3.01, -3.15, 1.18); force (0.06, -0.15, -0.24)
H31: at (-0.50, 0.56, 0.89); force (0.00, 0.00, -0.01)

**CP(C)[C@H]1C[C@@H]1Oc1ccccc1**

C1: at (-0.27, -2.06, -1.77); force (-0.03, -0.01, -0.01)
P2: at (1.49, -1.70, -1.37); force (0.00, 0.00, -0.04)
C3: at (1.97, -3.35, -0.72); force (0.00, 0.01, 0.02)
C4: at (1.30, -0.83, 0.20); force (0.22, 0.04, -0.04)
C5: at (2.55, -0.23, 0.84); force (3.40, -0.39, -2.15)
C6: at (1.51, 0.66, 0.27); force (0.16, 0.04, -0.12)
O7: at (0.78, 1.38, 1.22); force (0.05, 0.01, 0.04)
C8: at (-0.49, 1.73, 0.87); force (-0.01, -0.01, -0.03)
C9: at (-1.24, 2.38, 1.85); force (0.02, 0.01, 0.06)
C10: at (-2.54, 2.78, 1.59); force (-0.01, -0.01, -0.04)
C11: at (-3.11, 2.54, 0.34); force (-0.04, 0.02, 0.01)
C12: at (-2.36, 1.90, -0.63); force (-0.02, -0.01, -0.03)
C13: at (-1.05, 1.49, -0.38); force (0.02, -0.02, -0.01)
H14: at (-0.79, -2.48, -0.91); force (-0.01, -0.01, 0.00)
H15: at (-0.77, -1.15, -2.08); force (0.01, -0.01, 0.00)
H16: at (-0.31, -2.76, -2.59); force (0.00, 0.01, 0.01)
H17: at (1.27, -3.71, 0.03); force (0.00, -0.01, 0.00)
H18: at (2.01, -4.07, -1.54); force (0.00, 0.01, -0.01)
H19: at (2.96, -3.29, -0.28); force (0.00, 0.00, 0.00)
H20: at (0.56, -1.20, 0.91); force (0.02, -0.04, 0.04)
H21: at (2.61, -0.27, 1.92); force (0.26, -0.03, -0.05)
H22: at (3.77, -0.35, 0.15); force (-4.06, 0.39, 2.32)
H23: at (1.73, 1.20, -0.64); force (-0.02, -0.01, 0.00)
H24: at (-0.78, 2.56, 2.82); force (-0.01, 0.00, -0.02)
H25: at (-3.11, 3.28, 2.36); force (-0.01, 0.01, 0.02)
H26: at (-4.13, 2.85, 0.14); force (0.03, 0.00, 0.00)
H27: at (-2.80, 1.71, -1.61); force (0.01, 0.01, 0.02)
H28: at (-0.49, 0.99, -1.16); force (0.00, 0.00, 0.01)

**C=C(C)[C@H]1N[C@@H]1NC(C)=O**

C1: at (-3.01, -0.93, 0.52); force (0.00, 0.03, -0.02)
C2: at (-2.07, -0.04, 0.23); force (0.00, 0.09, 0.04)
C3: at (-2.26, 1.06, -0.77); force (-0.02, 0.01, -0.02)
C4: at (-0.72, -0.06, 0.85); force (0.84, 2.10, 0.97)
N5: at (-0.20, -1.22, 1.58); force (-0.04, 0.06, -0.02)
C6: at (0.32, -0.93, 0.25); force (0.06, 0.11, 0.03)
N7: at (1.69, -0.53, 0.24); force (0.02, -0.04, 0.03)
C8: at (2.14, 0.34, -0.70); force (0.00, 0.00, 0.02)
C9: at (3.57, 0.79, -0.53); force (0.01, 0.00, 0.00)
O10: at (1.43, 0.73, -1.61); force (-0.01, 0.00, -0.02)
H11: at (-2.87, -1.70, 1.27); force (0.00, -0.02, 0.02)
H12: at (-3.97, -0.91, 0.02); force (0.02, 0.00, 0.00)
H13: at (-2.18, 2.03, -0.29); force (0.00, -0.01, 0.00)
H14: at (-3.23, 0.99, -1.26); force (0.01, 0.00, 0.02)
H15: at (-1.47, 1.02, -1.53); force (0.01, 0.00, 0.00)
H16: at (-0.34, 0.98, 1.28); force (-0.88, -2.35, -1.01)
H17: at (-0.85, -1.99, 1.53); force (0.00, 0.01, 0.01)
H18: at (0.02, -1.56, -0.57); force (-0.01, 0.00, -0.02)
H19: at (2.25, -0.76, 1.05); force (-0.02, 0.01, -0.03)
H20: at (4.04, 0.84, -1.51); force (0.01, 0.00, -0.01)
H21: at (3.57, 1.80, -0.12); force (0.00, 0.00, 0.00)
H22: at (4.15, 0.14, 0.12); force (0.00, 0.01, 0.00)

**C=C[C@H]1CC[C@@H]1CC#N**

C1: at (1.21, -0.56, 2.57); force (0.00, -0.01, 0.00)
C2: at (0.21, 0.01, 1.89); force (-0.01, 0.02, 0.02)
C3: at (-0.19, -0.36, 0.51); force (0.02, -0.08, 0.01)
C4: at (-1.68, -0.63, 0.18); force (-0.70, -2.32, -0.03)
C5: at (-1.45, 0.04, -1.19); force (-0.04, -0.06, -0.03)
C6: at (-0.22, 0.75, -0.57); force (-0.03, -0.03, 0.03)
C7: at (1.03, 1.01, -1.40); force (0.01, -0.01, -0.01)
C8: at (1.50, -0.20, -2.07); force (0.02, -0.05, -0.02)
N9: at (1.85, -1.18, -2.57); force (-0.02, 0.05, 0.02)
H10: at (1.46, -0.25, 3.57); force (0.00, 0.00, -0.01)
H11: at (1.80, -1.36, 2.13); force (0.01, 0.00, 0.00)
H12: at (-0.36, 0.80, 2.36); force (0.00, -0.01, -0.01)
H13: at (0.42, -1.20, 0.15); force (-0.01, 0.02, 0.00)
H14: at (-2.32, -0.03, 0.81); force (-0.04, -0.08, 0.01)
H15: at (-2.05, -1.77, 0.20); force (0.81, 2.54, -0.02)
H16: at (-1.13, -0.69, -1.94); force (0.00, 0.02, 0.01)
H17: at (-2.24, 0.67, -1.60); force (0.00, -0.01, 0.01)
H18: at (-0.53, 1.69, -0.11); force (0.00, 0.02, 0.01)
H19: at (1.83, 1.38, -0.76); force (-0.01, 0.00, 0.00)
H20: at (0.83, 1.77, -2.16); force (0.00, 0.00, 0.00)